## Reaction thermochemistry (calculated, gas phase, 298.15 K, from a machine-learned potential, ±3 kJ/mol)

reaction,type,reaction enthalpy (kJ/mol),ΔG (kJ/mol)
O=C(O)c1nc(-c2ccccc2)cs1 + methane (C) = Cc1nc(-c2ccccc2)cs1 + formic acid (O=CO),exchange of groups with methane,25,13
O=C(O)c1nc(-c2ccccc2)cs1 + methylamine (CN) = CNC(=O)c1nc(-c2ccccc2)cs1 + water (O),condensation of the acid with methylamine,-45,-44
O=C(O)c1nc(-c2ccccc2)cs1 + nitric acid (O[N+](=O)[O-]) = O=C(O)c1nc(-c2ccccc2)c([N+](=O)[O-])s1 + water (O),nitration of the aromatic ring with nitric acid,-79,-73
O=C(O)c1nc(-c2ccccc2)cs1 + chlorine (ClCl) = O=C(O)c1nc(-c2ccccc2Cl)cs1 + hydrogen chloride (Cl),chlorination of the aromatic ring,-115,-111
O=C(O)CCCCCBr + methanol (CO) = COC(=O)CCCCCBr + water (O),esterification with methanol,-19,-12
O=C(O)CCCCCBr + chlorine (ClCl) = O=C(O)CCCCC(Cl)Br + hydrogen chloride (Cl),chlorination of a saturated carbon,-111,-107
O=C(O)CCCCCBr + hydrogen chloride (Cl) = O=C(O)CCCCCCl + hydrogen bromide (Br),exchange of bromine for chlorine,10,11
O=C(O)CCCCCBr = C=CCCCC(=O)O + hydrogen bromide (Br),loss of hydrogen bromide,71,26
FC(F)(F)Oc1nc[nH]n1 + nitric acid (O[N+](=O)[O-]) = O=[N+]([O-])c1nc(OC(F)(F)F)n[nH]1 + water (O),nitration of the aromatic ring with nitric acid,-85,-79
FC(F)(F)Oc1nc[nH]n1 + chlorine (ClCl) = FC(F)(F)Oc1n[nH]c(Cl)n1 + hydrogen chloride (Cl),chlorination of the aromatic ring,-107,-105